Electron affinities of radicals (calculated, gas phase, 298.15 K, from a machine-learned potential, ±2 kJ/mol):

radical: anion; electron affinity (kJ/mol)
- [CH2]S(=O)(=O)c1cnc(CO)cn1: [CH2-]S(=O)(=O)c1cnc(CO)cn1; 265
- CS(=O)(=O)c1cnc(C[O])cn1: CS(=O)(=O)c1cnc(C[O-])cn1; 272